Calculated enthalpies of isomers (gas phase, 298.15 K)

C16H30F3O2PSSi (±0.3 kcal/mol)

isomer: relative enthalpy (kcal/mol)
C=C[C@@H]1CS[C@@H](P(C)C)C[C@]([C@@H](C(O)O)C(F)(F)F)([Si](C)(C)C)C1: 0.0
C=C[C@@H]1CS[C@@H](P(C)C)C[C@@]([C@H](C(O)O)C(F)(F)F)([Si](C)(C)C)C1: 0.1
C=C[C@@H]1CS[C@@H](P(C)C)C[C@]([C@H](C(O)O)C(F)(F)F)([Si](C)(C)C)C1: 0.1
C=C[C@@H]1CS[C@@H](P(C)C)C[C@@]([C@@H](C(O)O)C(F)(F)F)([Si](C)(C)C)C1: 0.8

C4H7N3OS (±0.4 kcal/mol)

C=CNC(=S)NC(N)=O: 0.0
N#C[C@@H](N)C(=O)NCS: 17.7
N#CCNC(=S)NCO: 22.3
NCc1scnc1NO: 56.2

C9H9N3O (±0.6 kcal/mol)

N#C[C@@H](N)NC(=O)c1ccccc1: 0.0
CC#CNC(=O)Nc1ccncc1: 29.1
C#CCNC(=O)Nc1ccncc1: 33.2

C13H23BrN2OS (±0.3 kcal/mol)

CC(=O)N[C@@H]1[C@@H](N[C@H]2CCCCS2)CCC[C@@H]1Br: 0.0
CC(=O)N[C@@H]1[C@@H](Br)CCC[C@H]1N[C@@H]1CCCCS1: 0.4
CC(=O)N[C@@H]1[C@H](Br)CCC[C@@H]1N[C@@H]1CCCCS1: 1.3